Electron affinities of radicals, computed (gas phase, 298.15 K, ±2 kJ/mol)

radical	anion	electron affinity (kJ/mol)
[CH2]S(=O)(=O)c1nccc(S)n1	[CH2-]S(=O)(=O)c1nccc(S)n1	244.7
CS(=O)(=O)c1nccc([S])n1	CS(=O)(=O)c1nccc([S-])n1	358.6